## Proton affinities of COC1SCCCS1, calculated (gas phase, 298.15 K, ±0.5 kcal/mol)

ion formed	atom	proton affinity (kcal/mol)
COC1SCCC[SH+]1	S	202.7